Computed reaction enthalpies from bond strengths (isolated molecules, 298.15 K, bond dissociation enthalpies in kcal/mol, ±0.5 kcal/mol)

O=CCC(=O)NCF + hydrogen peroxide (OO) → O=CCC(=O)O + ONCF; broken C-N in O=CCC(=O)NCF 97.8, O-O in hydrogen peroxide (OO) 50.1; formed C-O in O=CCC(=O)O 109.4, N-O in ONCF 63.5; ΔH 147.9 - 172.9 = -25.0 kcal/mol

O=CCC(=O)NCO + methane (C) → CC(=O)NCO + acetaldehyde (CC=O); broken C-C in O=CCC(=O)NCO 82.2, C-H in methane (C) 104.7; formed C-C in CC(=O)NCO 89.8, C-H in acetaldehyde (CC=O) 95.3; ΔH 186.9 - 185.1 = 1.8 kcal/mol

O=CCNC(=O)CBr + hydrogen ([H][H]) → NCC=O + O=CCBr; broken N-C in O=CCNC(=O)CBr 98.1, H-H in hydrogen ([H][H]) 104.1; formed N-H in NCC=O 100.8, C-H in O=CCBr 88.7; ΔH 202.2 - 189.5 = 12.7 kcal/mol